**Bond dissociation enthalpy by substituent (computed, isolated molecules, 298.15 K, ±0.02 eV)**

substituent: molecule; product; bond dissociation enthalpy (eV)
propynyl: C=CC(C#CC)OC(=O)Cc1ccc(C)cc1; C=C[C](C#CC)OC(=O)Cc1ccc(C)cc1 + [H]; 3.367
acetamido: C=CC(NC(C)=O)OC(=O)Cc1ccc(C)cc1; C=C[C](NC(C)=O)OC(=O)Cc1ccc(C)cc1 + [H]; 3.750
cyclobutyl: C=CC(OC(=O)Cc1ccc(C)cc1)C1CCC1; C=C[C](OC(=O)Cc1ccc(C)cc1)C1CCC1 + [H]; 3.666
chloromethyl: C=CC(CCl)OC(=O)Cc1ccc(C)cc1; C=C[C](CCl)OC(=O)Cc1ccc(C)cc1 + [H]; 3.708
isopropenyl: C=CC(OC(=O)Cc1ccc(C)cc1)C(=C)C; C=C[C](OC(=O)Cc1ccc(C)cc1)C(=C)C + [H]; 3.425
H: C=CCOC(=O)Cc1ccc(C)cc1; C=C[CH]OC(=O)Cc1ccc(C)cc1 + [H]; 3.645

methylsulfonyl: CS(=O)C(=O)CC(=O)S(C)(=O)=O; CS(=O)C(=O)[CH]C(=O)S(C)(=O)=O + [H]; 4.197
hydroxy: CS(=O)C(=O)CC(=O)O; CS(=O)C(=O)[CH]C(=O)O + [H]; 4.149
trimethylsilyl: CS(=O)C(=O)CC(=O)[Si](C)(C)C; CS(=O)C(=O)[CH]C(=O)[Si](C)(C)C + [H]; 4.121
H: CS(=O)C(=O)CC=O; CS(=O)C(=O)[CH]C=O + [H]; 3.997
isopropenyl: C=C(C)C(=O)CC(=O)S(C)=O; C=C(C)C(=O)[CH]C(=O)S(C)=O + [H]; 4.149
aminomethyl: CS(=O)C(=O)CC(=O)CN; CS(=O)C(=O)[CH]C(=O)CN + [H]; 4.166

acetyl: CC(=O)C1CCC=C1[Si](C)(C)C; CC(=O)C1C[CH]C=C1[Si](C)(C)C + [H]; 3.600
H: C[Si](C)(C)C1=CCCC1; C[Si](C)(C)C1=C[CH]CC1 + [H]; 3.613
dimethylphosphino: CP(C)C1CCC=C1[Si](C)(C)C; CP(C)C1C[CH]C=C1[Si](C)(C)C + [H]; 3.576
vinyl: C=CC1CCC=C1[Si](C)(C)C; C=CC1C[CH]C=C1[Si](C)(C)C + [H]; 3.707
4-cyanophenyl: C[Si](C)(C)C1=CCCC1c1ccc(C#N)cc1; C[Si](C)(C)C1=C[CH]CC1c1ccc(C#N)cc1 + [H]; 3.611
phenoxy: C[Si](C)(C)C1=CCCC1Oc1ccccc1; C[Si](C)(C)C1=C[CH]CC1Oc1ccccc1 + [H]; 3.648